Enthalpies of isomers (computed, isolated molecules, 298.15 K)

C6H8N2O2 (±0.8 kJ/mol)

{"isomer": "N#C[C@@H](C[C@H]1CO1)C(N)=O", "relative_enthalpy_kj_per_mol": 0.0}
{"isomer": "N#C[C@@H](C[C@@H]1CO1)C(N)=O", "relative_enthalpy_kj_per_mol": 2.3}

C8H12F3N (±0.9 kJ/mol)

{"isomer": "CC(C)(C)/C=C/C=N/C(F)(F)F", "relative_enthalpy_kj_per_mol": 0.0}
{"isomer": "CC(C)(C)/C=C/C=N\\C(F)(F)F", "relative_enthalpy_kj_per_mol": 9.1}
{"isomer": "CC(C)(C)/C=C\\C=N\\C(F)(F)F", "relative_enthalpy_kj_per_mol": 22.6}
{"isomer": "CC(C)(C)/C=C\\C=N/C(F)(F)F", "relative_enthalpy_kj_per_mol": 34.8}

C13H14 (±1 kJ/mol)

{"isomer": "C/C=C/C=C/C=C/c1ccccc1", "relative_enthalpy_kj_per_mol": 0.0}
{"isomer": "C/C=C/C=C\\C=C\\c1ccccc1", "relative_enthalpy_kj_per_mol": 5.9}
{"isomer": "C/C=C/C=C/C=C\\c1ccccc1", "relative_enthalpy_kj_per_mol": 10.0}
{"isomer": "C/C=C/C=C\\C=C/c1ccccc1", "relative_enthalpy_kj_per_mol": 16.5}

C9H16OSi (±0.9 kJ/mol)

{"isomer": "C=C([SiH3])CO/C=C/C1CCC1", "relative_enthalpy_kj_per_mol": 0.0}
{"isomer": "C=C([SiH3])CO/C=C\\C1CCC1", "relative_enthalpy_kj_per_mol": 2.0}

C13H25NOS (±1.1 kJ/mol)

{"isomer": "CC[C@@]1(C)C[C@H]2CCCO[C@@H]2NCC[C@@H]1S", "relative_enthalpy_kj_per_mol": 0.0}
{"isomer": "CC[C@@]1(C)C[C@@H]2CCCO[C@@H]2NCC[C@@H]1S", "relative_enthalpy_kj_per_mol": 0.2}
{"isomer": "CC[C@@]1(C)C[C@@H]2CCCO[C@@H]2NCC[C@H]1S", "relative_enthalpy_kj_per_mol": 1.6}
{"isomer": "CC[C@@]1(C)C[C@@H]2CCCO[C@H]2NCC[C@@H]1S", "relative_enthalpy_kj_per_mol": 4.1}

C8H12O3S (±0.9 kJ/mol)

{"isomer": "CS(=O)(=O)[C@@H]1C=CCC[C@H]1C=O", "relative_enthalpy_kj_per_mol": 0.0}
{"isomer": "CS(=O)(=O)[C@@H]1C=CCC[C@@H]1C=O", "relative_enthalpy_kj_per_mol": 8.0}

C11H11NO4 (±1.1 kJ/mol)

{"isomer": "CC(=O)O[C@@H]1C[C@H]1c1ccc([N+](=O)[O-])cc1", "relative_enthalpy_kj_per_mol": 0.0}
{"isomer": "CC(=O)O[C@@H]1C[C@@H]1c1ccc([N+](=O)[O-])cc1", "relative_enthalpy_kj_per_mol": 1.0}

C7H15FN2S (±2 kJ/mol)

{"isomer": "NC[C@@H]1CCC[C@@](F)(S)NC1", "relative_enthalpy_kj_per_mol": 0.0}
{"isomer": "C[C@@H]1CS[C@H](F)[C@H](N(C)N)C1", "relative_enthalpy_kj_per_mol": 98.7}